Calculated proton affinities (isolated molecules, 298.15 K, ±0.5 kcal/mol)

COC(=O)c1nccc(NC(C)=O)n1

ion formed: atom; proton affinity (kcal/mol)
- COC(=O)c1nc(NC(C)=O)cc[nH+]1: N; 227.1
- COC(=O)c1nccc(NC(C)=O)[nH+]1: N; 224.4
- COC(=O)c1nccc(NC(C)=[OH+])n1: O; 217.0
- COC(=[OH+])c1nccc(NC(C)=O)n1: O; 212.1

COC(=O)c1nccc(OC)n1

- COC(=O)c1nc(OC)cc[nH+]1: N; 225.8
- COC(=O)c1nccc(OC)[nH+]1: N; 219.1
- COC(=[OH+])c1nccc(OC)n1: O; 211.5
- COC(=O)c1nccc([OH+]C)n1: O; 175.9

COC(=O)c1nccc(SC)n1

- COC(=O)c1nc(SC)cc[nH+]1: N; 226.0
- COC(=O)c1nccc(SC)[nH+]1: N; 221.3
- COC(=[OH+])c1nccc(SC)n1: O; 211.5
- COC(=O)c1nccc([SH+]C)n1: S; 189.7